Calculated enthalpies of homolysis (gas phase, 298.15 K, ±0.6 kcal/mol)

NNC1CC(NS(=O)(=O)c2ccccc2)(N(O)C(N)=O)C(F)N1

bond	radicals formed	enthalpy of homolysis (kcal/mol)
C-N	[NH]N + NC(=O)N(O)C1(NS(=O)(=O)c2ccccc2)C[CH]NC1F	66.2
C-N	NNC1C[C](NS(=O)(=O)c2ccccc2)C(F)N1 + NC(=O)[N]O	66.6
N-N	[NH2] + [NH]C1CC(NS(=O)(=O)c2ccccc2)(N(O)C(N)=O)C(F)N1	67.2
N-O	NNC1CC([N]C(N)=O)(NS(=O)(=O)c2ccccc2)C(F)N1 + [OH]	69.4
O-H	NNC1CC(NS(=O)(=O)c2ccccc2)(N([O])C(N)=O)C(F)N1 + [H]	78.6
N-S	[NH]C1(N(O)C(N)=O)CC(NN)NC1F + O=[S](=O)c1ccccc1	78.8
N-H	N[N]C1CC(NS(=O)(=O)c2ccccc2)(N(O)C(N)=O)C(F)N1 + [H]	80.1
C-N	NNC1CC([N]O)(NS(=O)(=O)c2ccccc2)C(F)N1 + N[C]=O	81.5
N-H	[NH]NC1CC(NS(=O)(=O)c2ccccc2)(N(O)C(N)=O)C(F)N1 + [H]	82.8
C-S	NNC1CC(N[S](=O)=O)(N(O)C(N)=O)C(F)N1 + [c]1ccccc1	89.9
C-N	NNC1C[C](N(O)C(N)=O)C(F)N1 + [NH]S(=O)(=O)c1ccccc1	90.9
C-H	NN[C]1CC(NS(=O)(=O)c2ccccc2)(N(O)C(N)=O)C(F)N1 + [H]	93.9
C-H	NNC1[CH]C(NS(=O)(=O)c2ccccc2)(N(O)C(N)=O)C(F)N1 + [H]	100.3
C-H	NNC1CC(NS(=O)(=O)c2ccccc2)(N(O)C(N)=O)[C](F)N1 + [H]	101.5
N-H	NNC1CC(NS(=O)(=O)c2ccccc2)(N(O)C(N)=O)C(F)[N]1 + [H]	101.8
C-N	NNC1CC(NS(=O)(=O)c2ccccc2)(N(O)[C]=O)C(F)N1 + [NH2]	103.2
N-H	NNC1CC([N]S(=O)(=O)c2ccccc2)(N(O)C(N)=O)C(F)N1 + [H]	106.9
C-F	NNC1CC(NS(=O)(=O)c2ccccc2)(N(O)C(N)=O)[CH]N1 + [F]	111.7
C-H	NNC1CC(NS(=O)(=O)c2cc[c]cc2)(N(O)C(N)=O)C(F)N1 + [H]	113.6
C-H	NNC1CC(NS(=O)(=O)c2c[c]ccc2)(N(O)C(N)=O)C(F)N1 + [H]	113.9
N-H	[NH]C(=O)N(O)C1(NS(=O)(=O)c2ccccc2)CC(NN)NC1F + [H]	114.8
C-H	NNC1CC(NS(=O)(=O)c2[c]cccc2)(N(O)C(N)=O)C(F)N1 + [H]	114.9

Cc1ccc(C2CCC=CC2CN)cc1

bond	radicals formed	enthalpy of homolysis (kcal/mol)
C-C	Cc1ccc(C2[CH]C=CCC2)cc1 + [CH2]N	67.1
C-H	Cc1ccc(C2CCC=C[C]2CN)cc1 + [H]	83.4
C-H	Cc1ccc(C2C[CH]C=CC2CN)cc1 + [H]	84.4
C-N	[CH2]C1C=CCCC1c1ccc(C)cc1 + [NH2]	86.6
C-H	Cc1ccc([C]2CCC=CC2CN)cc1 + [H]	88.4
C-H	[CH2]c1ccc(C2CCC=CC2CN)cc1 + [H]	89.2
C-H	Cc1ccc(C2CCC=CC2[CH]N)cc1 + [H]	92.7
C-H	Cc1ccc(C2[CH]CC=CC2CN)cc1 + [H]	98.7
N-H	Cc1ccc(C2CCC=CC2C[NH])cc1 + [H]	99.7
C-C	Cc1cc[c]cc1 + NCC1[CH]CCC=C1	102.4
C-C	[CH3] + NCC1C=CCCC1c1cc[c]cc1	103.1
C-H	Cc1ccc(C2CCC=[C]C2CN)cc1 + [H]	108.8
C-H	Cc1ccc(C2CC[C]=CC2CN)cc1 + [H]	109.2
C-H	Cc1[c]cc(C2CCC=CC2CN)cc1 + [H]	112.1
C-H	Cc1c[c]c(C2CCC=CC2CN)cc1 + [H]	112.2

O=C(CCc1ccccc1)C(=O)Cc1cccs1

bond	radicals formed	enthalpy of homolysis (kcal/mol)
C-C	O=[C]C(=O)CCc1ccccc1 + [CH2]c1cccs1	70.1
C-C	[CH2]C(=O)C(=O)Cc1cccs1 + [CH2]c1ccccc1	72.4
C-C	O=[C]CCc1ccccc1 + O=[C]Cc1cccs1	75.7
C-H	O=C([CH]c1cccs1)C(=O)CCc1ccccc1 + [H]	78.0
C-C	O=[C]C(=O)Cc1cccs1 + [CH2]Cc1ccccc1	86.0
C-H	O=C(C[CH]c1ccccc1)C(=O)Cc1cccs1 + [H]	89.2
C-H	O=C([CH]Cc1ccccc1)C(=O)Cc1cccs1 + [H]	91.3
C-C	[CH2]C(=O)C(=O)CCc1ccccc1 + [c]1cccs1	101.8
C-C	[CH2]CC(=O)C(=O)Cc1cccs1 + [c]1ccccc1	104.1
C-H	O=C(CCc1[c]cccc1)C(=O)Cc1cccs1 + [H]	112.3
C-H	O=C(CCc1c[c]ccc1)C(=O)Cc1cccs1 + [H]	112.6
C-H	O=C(CCc1cc[c]cc1)C(=O)Cc1cccs1 + [H]	112.8
C-H	O=C(CCc1ccccc1)C(=O)Cc1c[c]cs1 + [H]	115.6
C-H	O=C(CCc1ccccc1)C(=O)Cc1[c]ccs1 + [H]	116.3
C-H	O=C(CCc1ccccc1)C(=O)Cc1cc[c]s1 + [H]	117.6

CSCC(=O)c1cccc(C)c1

bond	radicals formed	enthalpy of homolysis (kcal/mol)
C-S	C[S] + [CH2]C(=O)c1cccc(C)c1	67.7
C-S	[CH3] + Cc1cccc(C(=O)C[S])c1	75.2
C-C	[CH2]SC + Cc1cccc([C]=O)c1	76.4
C-H	CS[CH]C(=O)c1cccc(C)c1 + [H]	84.1
C-H	[CH2]c1cccc(C(=O)CSC)c1 + [H]	90.0
C-H	[CH2]SCC(=O)c1cccc(C)c1 + [H]	94.5
C-C	CSC[C]=O + Cc1c[c]ccc1	98.4
C-C	CSCC(=O)c1c[c]ccc1 + [CH3]	103.4
C-H	CSCC(=O)c1[c]c(C)ccc1 + [H]	111.4
C-H	CSCC(=O)c1[c]ccc(C)c1 + [H]	111.8
C-H	CSCC(=O)c1c[c]cc(C)c1 + [H]	112.6
C-H	CSCC(=O)c1cc[c]c(C)c1 + [H]	112.6